Relaxed molecules, computed positions (Å). Atoms in the order of the SMILES, hydrogens last

Positions:
N1 1.095 -1.447 -0.023
N2 -0.130 -1.196 0.676
C3 -0.618 0.085 0.232
C4 -0.969 -0.011 -1.237
O5 -1.139 0.959 -1.943
C6 0.337 1.240 0.575
O7 1.145 1.121 1.457
O8 0.187 2.368 -0.111
H9 1.870 -1.000 0.457
H10 1.245 -2.445 -0.028
H11 0.039 -1.143 1.674
H12 -1.557 0.304 0.755
H13 -1.098 -1.032 -1.615
H14 -0.407 2.197 -0.868

Bonds of each atom but hydrogen, with their lengths:
N1: N2 1.433, H9 1.015, H10 1.009
N2: N1 1.433, C3 1.441, H11 1.014
C3: N2 1.441, C4 1.513, C6 1.537, H12 1.097
C4: C3 1.513, O5 1.212, H13 1.096
O5: C4 1.212
C6: C3 1.537, O7 1.202, O8 1.329
O7: C6 1.202
O8: C6 1.329, H14 0.977

Double bonds: C4=O5, C6=O7

SMILES: NN[C@H](C=O)C(=O)O

Positions:
C1 -2.141 1.874 1.802
O2 -2.472 2.789 0.781
C3 -2.036 2.346 -0.494
C4 -0.541 2.330 -0.604
C5 0.225 1.300 -0.980
C6 -0.239 -0.039 -1.390
C7 0.602 -0.851 -2.338
C8 0.487 -1.289 -0.903
P9 1.925 -1.151 0.200
C10 1.046 -1.139 1.813
C11 2.463 -2.906 0.165
H12 -1.058 1.774 1.917
H13 -2.566 2.259 2.724
H14 -2.562 0.884 1.595
H15 -2.456 3.061 -1.202
H16 -2.464 1.363 -0.709
H17 -0.056 3.261 -0.334
H18 1.299 1.445 -0.999
H19 -1.306 -0.166 -1.497
H20 1.544 -0.414 -2.642
H21 0.099 -1.434 -3.093
H22 -0.165 -2.137 -0.718
H23 1.769 -1.220 2.624
H24 0.328 -1.957 1.892
H25 0.518 -0.191 1.921
H26 2.863 -3.144 -0.819
H27 3.255 -3.057 0.898
H28 1.639 -3.587 0.389

Bonds of each atom but hydrogen, with their lengths:
C1: O2 1.410, H12 1.094, H13 1.086, H14 1.096
O2: C1 1.410, C3 1.418
C3: O2 1.418, C4 1.499, H15 1.090, H16 1.093
C4: C3 1.499, C5 1.338, H17 1.084
C5: C4 1.338, C6 1.475, H18 1.084
C6: C5 1.475, C7 1.505, C8 1.525, H19 1.080
C7: C6 1.505, C8 1.505, H20 1.082, H21 1.078
C8: C6 1.525, C7 1.505, P9 1.818, H22 1.086
P9: C8 1.818, C10 1.837, C11 1.836
C10: P9 1.837, H23 1.090, H24 1.091, H25 1.090
C11: P9 1.836, H26 1.089, H27 1.090, H28 1.092

Double bond: C4=C5

SMILES: COC/C=C\[C@H]1C[C@H]1P(C)C

Positions:
C1 0.765 2.825 -0.416
C2 1.244 1.928 -1.279
O3 1.003 0.597 -1.335
C4 0.103 0.051 -0.367
C5 0.803 -0.092 0.953
C6 0.334 0.249 2.154
C7 -0.959 0.897 2.433
C8 -1.084 1.832 3.557
O9 -1.589 0.505 3.663
C10 -0.337 -1.305 -0.884
C11 0.736 -2.357 -1.245
C12 -0.163 -2.790 -2.424
C13 -0.886 -1.427 -2.322
H14 0.115 2.581 0.408
H15 1.058 3.855 -0.544
H16 1.914 2.215 -2.076
H17 -0.766 0.710 -0.299
H18 1.782 -0.554 0.886
H19 0.935 0.050 3.035
H20 -1.658 1.009 1.613
H21 -1.836 2.609 3.521
H22 -0.209 2.039 4.160
H23 -1.047 -1.721 -0.166
H24 0.992 -3.100 -0.494
H25 1.642 -1.870 -1.602
H26 0.322 -3.034 -3.366
H27 -0.821 -3.610 -2.139
H28 -0.425 -0.686 -2.971
H29 -1.966 -1.410 -2.452

Bonds of each atom but hydrogen, with their lengths:
C1: C2 1.334, H14 1.078, H15 1.078
C2: C1 1.334, O3 1.354, H16 1.080
O3: C2 1.354, C4 1.430
C4: O3 1.430, C5 1.501, C10 1.516, H17 1.093
C5: C4 1.501, C6 1.334, H18 1.085
C6: C5 1.334, C7 1.473, H19 1.085
C7: C6 1.473, C8 1.467, O9 1.436, H20 1.083
C8: C7 1.467, O9 1.424, H21 1.082, H22 1.083
O9: C7 1.436, C8 1.424
C10: C4 1.516, C11 1.545, C13 1.544, H23 1.092
C11: C10 1.545, C12 1.545, H24 1.087, H25 1.089
C12: C11 1.545, C13 1.546, H26 1.087, H27 1.089
C13: C10 1.544, C12 1.546, H28 1.088, H29 1.088

Double bonds: C1=C2, C5=C6

SMILES: C=CO[C@H](/C=C\[C@@H]1CO1)C1CCC1

Positions:
C1 2.572 0.560 0.873
C2 1.323 -0.220 1.119
O3 0.270 0.232 1.498
O4 1.475 -1.528 0.822
C5 0.282 -2.285 0.959
C6 -0.849 -1.777 0.095
O7 -2.009 -1.931 0.345
O8 -0.388 -1.184 -1.032
C9 -1.291 -0.403 -1.766
O10 -1.479 -0.643 -2.912
C11 -1.837 0.773 -1.005
C12 -0.780 1.839 -0.858
O13 0.342 1.775 -1.282
O14 -1.267 2.897 -0.194
H15 2.527 0.918 -0.155
H16 3.454 -0.058 0.999
H17 2.596 1.417 1.538
H18 -0.073 -2.282 1.986
H19 0.535 -3.297 0.654
H20 -2.175 0.480 -0.012
H21 -2.683 1.182 -1.552
H22 -0.545 3.534 -0.122

Bonds of each atom but hydrogen, with their lengths:
C1: C2 1.493, H15 1.089, H16 1.084, H17 1.085
C2: C1 1.493, O3 1.207, O4 1.350
O3: C2 1.207
O4: C2 1.350, C5 1.420
C5: O4 1.420, C6 1.511, H18 1.087, H19 1.087
C6: C5 1.511, O7 1.197, O8 1.354
O7: C6 1.197
O8: C6 1.354, C9 1.401
C9: O8 1.401, O10 1.186, C11 1.503
O10: C9 1.186
C11: C9 1.503, C12 1.508, H20 1.089, H21 1.087
C12: C11 1.508, O13 1.201, O14 1.341
O13: C12 1.201
O14: C12 1.341, H22 0.966

Double bonds: C2=O3, C6=O7, C9=O10, C12=O13

SMILES: CC(=O)OCC(=O)OC(=O)CC(=O)O

Positions:
O1 2.105 1.344 2.178
C2 1.334 1.440 1.262
N3 0.245 2.232 1.036
C4 -0.112 1.649 -0.257
C5 -1.437 0.962 -0.279
C6 -2.189 0.848 -1.524
O7 -2.553 1.821 -0.539
C8 1.152 0.736 -0.102
C9 0.960 -0.738 -0.044
C10 0.989 -1.551 1.055
C11 0.730 -2.914 0.739
C12 0.509 -3.110 -0.593
S13 0.623 -1.644 -1.471
H14 -0.189 2.949 1.593
H15 -0.051 2.360 -1.082
H16 -1.607 0.230 0.503
H17 -1.769 1.258 -2.433
H18 -2.889 0.033 -1.645
H19 1.937 1.017 -0.804
H20 1.210 -1.182 2.045
H21 0.711 -3.711 1.466
H22 0.293 -4.032 -1.106

Bonds of each atom but hydrogen, with their lengths:
O1: C2 1.201
C2: O1 1.201, N3 1.365, C8 1.546
N3: C2 1.365, C4 1.463, H14 1.006
C4: N3 1.463, C5 1.493, C8 1.567, H15 1.091
C5: C4 1.493, C6 1.459, O7 1.432, H16 1.085
C6: C5 1.459, O7 1.432, H17 1.082, H18 1.081
O7: C5 1.432, C6 1.432
C8: C2 1.546, C4 1.567, C9 1.488, H19 1.090
C9: C8 1.488, C10 1.367, S13 1.724
C10: C9 1.367, C11 1.423, H20 1.079
C11: C10 1.423, C12 1.364, H21 1.079
C12: C11 1.364, S13 1.713, H22 1.077
S13: C9 1.724, C12 1.713

Double bond: O1=C2
Aromatic bonds: C9:C10, C9:S13, C10:C11, C11:C12, C12:S13

SMILES: O=C1N[C@H]([C@@H]2CO2)[C@@H]1c1cccs1

Positions:
N1 0.037 0.452 1.954
C2 0.926 0.368 0.794
C3 0.100 0.187 -0.474
N4 0.996 0.113 -1.587
O5 -0.844 1.293 -0.545
B6 -0.840 -1.115 -0.429
O7 -1.323 -1.606 0.732
O8 -1.140 -1.701 -1.620
H9 -0.562 1.261 1.851
H10 0.565 0.562 2.808
H11 1.560 1.259 0.672
H12 1.584 -0.491 0.915
H13 1.542 0.956 -1.707
H14 0.509 -0.109 -2.443
H15 -0.364 2.056 -0.882
H16 -1.008 -1.042 1.466
H17 -1.735 -2.446 -1.506

Bonds of each atom but hydrogen, with their lengths:
N1: C2 1.464, H9 1.012, H10 1.010
C2: N1 1.464, C3 1.524, H11 1.100, H12 1.089
C3: C2 1.524, N4 1.431, O5 1.456, B6 1.606
N4: C3 1.431, H13 1.012, H14 1.010
O5: C3 1.456, H15 0.962
B6: C3 1.606, O7 1.350, O8 1.361
O7: B6 1.350, H16 0.978
O8: B6 1.361, H17 0.960

SMILES: NC[C@](N)(O)B(O)O

Positions:
F1 0.203 0.198 2.098
C2 -0.672 -0.022 1.107
F3 -1.816 0.579 1.426
F4 -0.894 -1.328 1.039
C5 -0.109 0.538 -0.183
C6 0.988 -0.282 -0.819
O7 0.042 -0.719 -1.823
O8 -0.966 0.252 -1.295
H9 0.057 1.605 -0.051
H10 1.794 0.300 -1.258
H11 1.373 -1.118 -0.240

Bonds of each atom but hydrogen, with their lengths:
F1: C2 1.340
C2: F1 1.340, F3 1.331, F4 1.326, C5 1.515
F3: C2 1.331
F4: C2 1.326
C5: C2 1.515, C6 1.510, O8 1.433, H9 1.088
C6: C5 1.510, O7 1.447, H10 1.087, H11 1.087
O7: C6 1.447, O8 1.496
O8: C5 1.433, O7 1.496

SMILES: FC(F)(F)[C@H]1COO1

Positions:
C1 -1.188 0.943 1.334
N2 -0.466 0.723 0.091
C3 -0.075 1.983 -0.527
C4 0.630 -0.191 0.210
C5 1.368 -0.193 1.307
O6 1.956 -0.202 2.315
C7 0.884 -1.152 -0.912
C8 -0.241 -2.151 -1.063
F9 -0.275 -2.985 0.047
H10 -2.069 1.549 1.129
H11 -1.503 -0.016 1.741
H12 -0.586 1.467 2.091
H13 -0.969 2.564 -0.755
H14 0.454 1.786 -1.456
H15 0.576 2.580 0.124
H16 1.822 -1.685 -0.757
H17 0.976 -0.601 -1.853
H18 -0.095 -2.780 -1.941
H19 -1.202 -1.641 -1.125

Bonds of each atom but hydrogen, with their lengths:
C1: N2 1.454, H10 1.089, H11 1.088, H12 1.100
N2: C1 1.454, C3 1.457, C4 1.432
C3: N2 1.457, H13 1.090, H14 1.087, H15 1.097
C4: N2 1.432, C5 1.322, C7 1.499
C5: C4 1.322, O6 1.167
O6: C5 1.167
C7: C4 1.499, C8 1.512, H16 1.090, H17 1.094
C8: C7 1.512, F9 1.389, H18 1.090, H19 1.090
F9: C8 1.389

Double bonds: C4=C5, C5=O6

SMILES: CN(C)C(=C=O)CCF